Reaction energies, calculated (gas phase, 298.15 K, machine-learned potential, ±0.9 kcal/mol):

reaction: reaction enthalpy (kcal/mol); Gibbs energy of reaction (kcal/mol)
COC(C)(O)c1cccc(CCS(C)(=O)=O)c1 = CC(=O)c1cccc(CCS(C)(=O)=O)c1 + methanol, CO: 7.5; -6.0
CN=C(C)c1cccc(CCS(C)(=O)=O)c1 + water, O = CC(=O)c1cccc(CCS(C)(=O)=O)c1 + methylamine, CN: 0.2; -1.0